Calculated electron affinities of radicals (gas phase, 298.15 K, machine-learned potential, ±2 kJ/mol)

radical           anion              electron affinity (kJ/mol)
CN([NH])c1ccccc1  CN([NH-])c1ccccc1  59.5